Enthalpies of isomers of C13H15FO, calculated (gas phase, 298.15 K, ±1 kJ/mol):

isomer,ΔH relative to the lowest isomer listed (kJ/mol)
CC(C)/C=C/[C@H](C=O)c1ccc(F)cc1,0
CC(C)/C=C\[C@H](C=O)c1ccc(F)cc1,1